Computed proton affinities (gas phase, 298.15 K, ±2 kJ/mol)

O=CC1C=CCC1:

{"ion_formed": "[OH+]=CC1C=CCC1", "atom": "O", "proton_affinity_kj_per_mol": 818}

Oc1cccnc1F:

{"ion_formed": "Oc1ccc[nH+]c1F", "atom": "N", "proton_affinity_kj_per_mol": 877}
{"ion_formed": "[OH2+]c1cccnc1F", "atom": "O", "proton_affinity_kj_per_mol": 694}

CP(C)(=O)CC[N+](=O)[O-]:

{"ion_formed": "CP(C)(=[OH+])CC[N+](=O)[O-]", "atom": "O", "proton_affinity_kj_per_mol": 917}

C=CC(N)C(=O)OCS:

{"ion_formed": "C=CC([NH3+])C(=O)OCS", "atom": "N", "proton_affinity_kj_per_mol": 910}
{"ion_formed": "C=CC(N)C(=[OH+])OCS", "atom": "O", "proton_affinity_kj_per_mol": 872}
{"ion_formed": "C=CC(N)C(=O)OC[SH2+]", "atom": "S", "proton_affinity_kj_per_mol": 771}